Deprotonation enthalpies of NCCOC(=O)C(O)C(F)(F)F (calculated, isolated molecules, 298.15 K, ±0.5 kcal/mol):

ion formed	atom	deprotonation enthalpy (kcal/mol)
NCCOC(=O)C([O-])C(F)(F)F	O	348.1
NCCOC(=O)[C-](O)C(F)(F)F	C	352.4
[NH-]CCOC(=O)C(O)C(F)(F)F	N	382.8